## Computed tautomeric equilibria (gas phase, 298.15 K, ±1.4 kJ/mol)

tautomer A       tautomer B       ΔH (A to B) (kJ/mol)  ΔG (A to B) (kJ/mol)  B at equilibrium (%)
C=C(O)CP(C)C     CC(=O)CP(C)C     -52                   -54                   >99
C=C(O)CP(C)C     CC(O)=CP(C)C     -23                   -23                   >99
CC1CC(=O)N(N)C1  CC1C=C(O)N(N)C1  102                   105                   <1
C=Cc1cnc[nH]1    C=Cc1c[nH]cn1    -1                    0                     53
C=Cc1cnc[nH]1    CC=C1C=NC=N1     43                    43                    <1